Calculated forces (±0.009 eV/Å), one bond to hydrogen stretched or pressed. Atoms in the order of the SMILES, hydrogens last

molecule,bond,relaxed length (Å),length (Å),"force on H, away from its neighbour (eV/Å)",energy above the relaxed shape (eV)
CN(C)/C=N\C(=O)CC(C)(C)C,C3–H16,1.089,0.959,6.384,0.367
CC(=O)O[C@@H](Cl)CC(C)C,C7–H16,1.091,1.418,-4.428,0.979
COC(=O)/C=C\OCCC(C)=O,C9–H21,1.089,1.307,-3.971,0.529
C#CC/C=C\CO[C@@H](C=C)c1ccc(N)cc1,C6–H24,1.091,1.201,-2.577,0.156